## Deprotonation enthalpies (computed, isolated molecules, 298.15 K, ±1.9 kJ/mol)

### CC(CCN)C(=O)OO

ion formed	atom	deprotonation enthalpy (kJ/mol)
CC(CCN)C(=O)O[O-]	O	1491
C[C-](CCN)C(=O)OO	C	1504

### CC(CCN)C(N)=O

ion formed	atom	deprotonation enthalpy (kJ/mol)
CC(CCN)C([NH-])=O	N	1496
C[C-](CCN)C(N)=O	C	1565

### CC(CCN)N(C)C

ion formed	atom	deprotonation enthalpy (kJ/mol)
CC(CC[NH-])N(C)C	N	1653

### CC(CCN)P(C)(C)=O

ion formed	atom	deprotonation enthalpy (kJ/mol)
CC(CC[NH-])P(C)(C)=O	N	1615

### CC(CCN)S(C)(=O)=O

ion formed	atom	deprotonation enthalpy (kJ/mol)
[CH2-]S(=O)(=O)C(C)CCN	C	1530
C[C-](CCN)S(C)(=O)=O	C	1549
CC(CC[NH-])S(C)(=O)=O	N	1584

### CC(CCN)[N+](=O)[O-]

ion formed	atom	deprotonation enthalpy (kJ/mol)
C[C-](CCN)[N+](=O)[O-]	C	1478
CC(CC[NH-])[N+](=O)[O-]	N	1606

### CC(CCO)C(=O)OO

ion formed	atom	deprotonation enthalpy (kJ/mol)
CC(CCO)C(=O)O[O-]	O	1477
C[C-](CCO)C(=O)OO	C	1481

### CC(CCO)C(C)(C)C

ion formed	atom	deprotonation enthalpy (kJ/mol)
CC(CC[O-])C(C)(C)C	O	1562

### CC(CCO)C(N)=O

ion formed	atom	deprotonation enthalpy (kJ/mol)
CC(CCO)C([NH-])=O	N	1465
C[C-](CCO)C(N)=O	C	1531

### CC(CCO)C1CC1

ion formed	atom	deprotonation enthalpy (kJ/mol)
CC(CC[O-])C1CC1	O	1562

### CC(CCO)N(C)C

ion formed	atom	deprotonation enthalpy (kJ/mol)
CC(CC[O-])N(C)C	O	1581

### CC(CCO)[N+](=O)[O-]

ion formed	atom	deprotonation enthalpy (kJ/mol)
C[C-](CCO)[N+](=O)[O-]	C	1447
CC(CC[O-])[N+](=O)[O-]	O	1519